Calculated bond strengths (gas phase, 298.15 K, ±0.5 kcal/mol):

N#CC=CC=CC=O:

bond: radicals formed, bond dissociation enthalpy (kcal/mol)
C-H: N#CC=CC=C[C]=O + [H], 91.1
C-C: [CH]=CC=CC#N + [CH]=O, 97.3
C-H: N#CC=C[C]=CC=O + [H], 100.2
C-H: N#CC=[C]C=CC=O + [H], 102.4
C-H: N#C[C]=CC=CC=O + [H], 107.9
C-H: N#CC=CC=[C]C=O + [H], 113.4
C-C: [CH]=CC#N + [CH]=CC=O, 120.3
C-C: [C]#N + [CH]=CC=CC=O, 132.3

N#CC=CC=CCN:

C-N: [CH2]C=CC=CC#N + [NH2], 64.7
C-H: N#CC=CC=C[CH]N + [H], 69.9
C-C: [CH]=CC=CC#N + [CH2]N, 95.4
C-H: N#CC=C[C]=CCN + [H], 99.6
N-H: N#CC=CC=CC[NH] + [H], 100.6
C-H: N#CC=[C]C=CCN + [H], 105.1
C-H: N#C[C]=CC=CCN + [H], 108.2
C-H: N#CC=CC=[C]CN + [H], 109.5
C-C: [CH]=CC#N + [CH]=CCN, 121.1
C-C: [C]#N + [CH]=CC=CCN, 134.5

N#CC=CC=CN:

N-H: N#CC=CC=C[NH] + [H], 83.9
C-H: N#CC=[C]C=CN + [H], 103.6
C-H: N#CC=C[C]=CN + [H], 105.4
C-N: [CH]=CC=CC#N + [NH2], 106.4
C-H: N#C[C]=CC=CN + [H], 108.2
C-H: N#CC=CC=[C]N + [H], 108.3
C-C: [CH]=CC#N + [CH]=CN, 124.6
C-C: [C]#N + [CH]=CC=CN, 136.6